Distorted molecules, calculated forces (eV/Å, ±0.009) and positions (Å). Atoms in the order of the SMILES, hydrogens last

# C#CC/C=C/CC(=O)O

Energy above the relaxed shape: 0.15 eV

C1: force (0.01, 0.03, 0.13); at (1.47, -3.03, 0.79)
C2: force (-0.46, 0.67, -0.10); at (0.81, -2.23, 1.39)
C3: force (-0.93, -1.77, 0.75); at (-0.02, -1.21, 2.02)
C4: force (0.30, -0.42, -1.36); at (-0.55, -0.14, 1.16)
C5: force (-0.38, 0.35, 1.04); at (-0.31, -0.04, -0.16)
C6: force (1.00, 0.71, -0.27); at (-0.89, 1.06, -0.97)
C7: force (0.49, 0.20, -0.81); at (0.18, 1.82, -1.73)
O8: force (-1.01, 0.14, 0.38); at (1.36, 1.53, -1.85)
O9: force (-0.27, -0.86, 0.89); at (-0.34, 2.91, -2.39)
H10: force (0.37, -0.48, -0.33); at (2.07, -3.74, 0.30)
H11: force (0.84, 0.76, -0.59); at (-0.87, -1.76, 2.54)
H12: force (0.45, 0.42, 0.78); at (0.55, -0.78, 2.81)
H13: force (-0.37, 0.52, 0.21); at (-1.19, 0.56, 1.65)
H14: force (0.16, -0.27, -0.19); at (0.34, -0.74, -0.64)
H15: force (-0.20, 0.01, 0.17); at (-1.42, 1.79, -0.37)
H16: force (-0.42, -0.22, -0.39); at (-1.58, 0.70, -1.72)
H17: force (0.43, 0.22, -0.32); at (0.41, 3.33, -2.81)

# C=C(CO/C=C\CC#N)OC(F)(F)F

Energy above the relaxed shape: 0.16 eV

C1: force (0.01, -0.01, -0.02); at (-0.61, 0.76, -1.16)
C2: force (-0.04, 0.02, 0.01); at (0.53, 0.15, -1.43)
C3: force (0.02, -0.01, 0.00); at (1.51, -0.37, -0.42)
O4: force (-0.01, -0.01, -0.02); at (1.07, -0.21, 0.90)
C5: force (0.05, 0.00, -0.06); at (0.16, -1.14, 1.32)
C6: force (0.05, 0.11, 0.03); at (-0.56, -0.98, 2.42)
C7: force (1.57, 1.52, -0.89); at (-0.47, 0.25, 3.28)
C8: force (0.17, -0.01, -0.03); at (-1.75, 0.95, 3.35)
N9: force (-0.05, 0.02, 0.00); at (-2.78, 1.49, 3.39)
O10: force (-0.01, 0.00, -0.02); at (1.05, -0.15, -2.68)
C11: force (0.04, -0.01, 0.00); at (0.38, 0.24, -3.80)
F12: force (-0.01, 0.00, 0.01); at (1.11, -0.15, -4.83)
F13: force (-0.01, -0.01, 0.00); at (-0.82, -0.32, -3.89)
F14: force (0.00, 0.01, 0.00); at (0.22, 1.56, -3.87)
H15: force (0.00, 0.00, 0.01); at (-1.29, 1.11, -1.92)
H16: force (0.00, 0.00, 0.01); at (-0.87, 0.92, -0.12)
H17: force (-0.01, 0.00, 0.01); at (2.45, 0.19, -0.51)
H18: force (0.00, 0.00, 0.00); at (1.73, -1.42, -0.64)
H19: force (-0.01, 0.00, 0.00); at (0.08, -2.03, 0.70)
H20: force (-0.01, -0.01, 0.01); at (-1.24, -1.77, 2.71)
H21: force (-1.83, -1.66, 0.97); at (0.35, 1.00, 2.85)
H22: force (0.06, 0.05, -0.02); at (-0.17, -0.01, 4.30)